Conformers, calculated (isolated molecules, atoms numbered as in the SMILES, hydrogens last, ±0.4 kJ/mol):

CC(=O)OOCCC#N:

conformer: shape | energy above the lowest (kJ/mol)
- 1: C1-C2-O4-O5 179°; C2-O4-O5-C6 107°; O4-O5-C6-C7 -73°; O5-C6-C7-C8 80° | 0.0
- 2: C1-C2-O4-O5 -177°; C2-O4-O5-C6 -91°; O4-O5-C6-C7 -69°; O5-C6-C7-C8 -179° | 6.1
- 3: C1-C2-O4-O5 177°; C2-O4-O5-C6 90°; O4-O5-C6-C7 -179°; O5-C6-C7-C8 -178° | 6.9
- 4: C1-C2-O4-O5 -1°; C2-O4-O5-C6 -143°; O4-O5-C6-C7 67°; O5-C6-C7-C8 55° | 8.2
- 5: C1-C2-O4-O5 -176°; C2-O4-O5-C6 -89°; O4-O5-C6-C7 -178°; O5-C6-C7-C8 69° | 8.7

CC(=O)OOCCC(=O)O:

- 1: C1-C2-O4-O5 -180°; C2-O4-O5-C6 98°; O4-O5-C6-C7 -88°; O5-C6-C7-C8 86°; C6-C7-C8-O9 9° | 0.0
- 2: C1-C2-O4-O5 -171°; C2-O4-O5-C6 -114°; O4-O5-C6-C7 80°; O5-C6-C7-C8 71°; C6-C7-C8-O9 105°; hydrogen bond O10-H···O3 1.83 Å | 0.7
- 3: C1-C2-O4-O5 -177°; C2-O4-O5-C6 -90°; O4-O5-C6-C7 180°; O5-C6-C7-C8 179°; C6-C7-C8-O9 -3° | 3.4
- 4: C1-C2-O4-O5 172°; C2-O4-O5-C6 111°; O4-O5-C6-C7 -72°; O5-C6-C7-C8 -173°; C6-C7-C8-O9 3° | 3.8
- 5: C1-C2-O4-O5 -1°; C2-O4-O5-C6 -114°; O4-O5-C6-C7 179°; O5-C6-C7-C8 -72°; C6-C7-C8-O9 -19° | 5.6

CC(=O)OOCCl:

- 1: C1-C2-O4-O5 -177°; C2-O4-O5-C6 -88°; O4-O5-C6-Cl7 -70° | 0.0
- 2: C1-C2-O4-O5 179°; C2-O4-O5-C6 -120°; O4-O5-C6-Cl7 73° | 1.1
- 3: C1-C2-O4-O5 -1°; C2-O4-O5-C6 -125°; O4-O5-C6-Cl7 76° | 2.6
- 4: C1-C2-O4-O5 175°; C2-O4-O5-C6 90°; O4-O5-C6-Cl7 174° | 13.2

CC(=O)OOCOC(F)(F)F:

- 1: C1-C2-O4-O5 -176°; C2-O4-O5-C6 -88°; O4-O5-C6-O7 -68°; O5-C6-O7-C8 -76°; C6-O7-C8-F9 -53° | 0.0
- 2: C1-C2-O4-O5 178°; C2-O4-O5-C6 109°; O4-O5-C6-O7 -70°; O5-C6-O7-C8 -90°; C6-O7-C8-F9 -72° | 0.3
- 3: C1-C2-O4-O5 -178°; C2-O4-O5-C6 -113°; O4-O5-C6-O7 79°; O5-C6-O7-C8 -118°; C6-O7-C8-F9 -176° | 3.1
- 4: C1-C2-O4-O5 1°; C2-O4-O5-C6 126°; O4-O5-C6-O7 -76°; O5-C6-O7-C8 -92°; C6-O7-C8-F9 -64° | 3.7

CC(=O)OOCP(C)C:

- 1: C1-C2-O4-O5 -179°; C2-O4-O5-C6 -89°; O4-O5-C6-P7 177°; O5-C6-P7-C8 -53° | 0.0
- 2: C1-C2-O4-O5 178°; C2-O4-O5-C6 -107°; O4-O5-C6-P7 66°; O5-C6-P7-C8 74° | 6.0
- 3: C1-C2-O4-O5 -176°; C2-O4-O5-C6 -89°; O4-O5-C6-P7 177°; O5-C6-P7-C8 -77° | 7.6
- 4: C1-C2-O4-O5 0°; C2-O4-O5-C6 -120°; O4-O5-C6-P7 -177°; O5-C6-P7-C8 -51° | 9.3
- 5: C1-C2-O4-O5 173°; C2-O4-O5-C6 91°; O4-O5-C6-P7 81°; O5-C6-P7-C8 -54° | 10.3

CC(=O)OOCc1ccc(C#N)cc1:

- 1: C1-C2-O4-O5 -179°; C2-O4-O5-C6 121°; O4-O5-C6-C7 -67°; O5-C6-C7-C8 -46° | 0.0
- 2: C1-C2-O4-O5 179°; C2-O4-O5-C6 123°; O4-O5-C6-C7 -68°; O5-C6-C7-C8 137° | 0.2
- 3: C1-C2-O4-O5 -177°; C2-O4-O5-C6 -90°; O4-O5-C6-C7 170°; O5-C6-C7-C8 117° | 1.2
- 4: C1-C2-O4-O5 -178°; C2-O4-O5-C6 -86°; O4-O5-C6-C7 -62°; O5-C6-C7-C8 136° | 2.5